Conformers (computed, gas phase, atoms numbered as in the SMILES, hydrogens last, from a machine-learned potential, ±0.4 kJ/mol):

**C=C(C)C[C@@](N)(O)COC**

{"conformer": "1", "shape": "C1-C2-C4-C5 99°; C2-C4-C5-N6 -59°; C4-C5-N6-H18 49°; C4-C5-O7-H20 79°; C4-C5-C8-O9 -68°; hydrogen bond O7-H···O9 2.15 Å", "energy_above_the_lowest_kj_per_mol": 0.0}
{"conformer": "2", "shape": "C1-C2-C4-C5 103°; C2-C4-C5-N6 66°; C4-C5-N6-H18 171°; C4-C5-O7-H20 77°; C4-C5-C8-O9 -65°; hydrogen bond O7-H···O9 2.18 Å", "energy_above_the_lowest_kj_per_mol": 2.3}
{"conformer": "3", "shape": "C1-C2-C4-C5 -102°; C2-C4-C5-N6 178°; C4-C5-N6-H18 39°; C4-C5-O7-H20 -157°; C4-C5-C8-O9 62°", "energy_above_the_lowest_kj_per_mol": 4.3}
{"conformer": "4", "shape": "C1-C2-C4-C5 -35°; C2-C4-C5-N6 -53°; C4-C5-N6-H18 -176°; C4-C5-O7-H20 164°; C4-C5-C8-O9 -174°; hydrogen bond O7-H···O9 2.19 Å", "energy_above_the_lowest_kj_per_mol": 7.6}
{"conformer": "5", "shape": "C1-C2-C4-C5 86°; C2-C4-C5-N6 179°; C4-C5-N6-H18 53°; C4-C5-O7-H20 74°; C4-C5-C8-O9 -76°", "energy_above_the_lowest_kj_per_mol": 8.0}

**C[P@@](CNN)[C@@H]1CO[C@H]2CCN[C@@H]21**

{"conformer": "1", "shape": "C1-P2-C3-N4 -179°; P2-C3-N4-N5 172°; C3-N4-N5-H20 85°; C1-P2-C6-C7 -173°", "energy_above_the_lowest_kj_per_mol": 0.0}
{"conformer": "2", "shape": "C1-P2-C3-N4 -80°; P2-C3-N4-N5 -179°; C3-N4-N5-H20 83°; C1-P2-C6-C7 -173°", "energy_above_the_lowest_kj_per_mol": 2.4}
{"conformer": "3", "shape": "C1-P2-C3-N4 -166°; P2-C3-N4-N5 -169°; C3-N4-N5-H20 89°; C1-P2-C6-C7 -50°; hydrogen bond N4-H···N12 2.17 Å", "energy_above_the_lowest_kj_per_mol": 5.9}
{"conformer": "4", "shape": "C1-P2-C3-N4 -73°; P2-C3-N4-N5 -175°; C3-N4-N5-H20 -85°; C1-P2-C6-C7 -51°", "energy_above_the_lowest_kj_per_mol": 6.9}
{"conformer": "5", "shape": "C1-P2-C3-N4 -82°; P2-C3-N4-N5 -176°; C3-N4-N5-H20 -85°; C1-P2-C6-C7 76°", "energy_above_the_lowest_kj_per_mol": 7.2}

**C[P@@](CNN)[C@@H]1CO[C@H]2CCN[C@H]21**

{"conformer": "1", "shape": "C1-P2-C3-N4 -177°; P2-C3-N4-N5 174°; C3-N4-N5-H20 85°; C1-P2-C6-C7 -170°", "energy_above_the_lowest_kj_per_mol": 0.0}
{"conformer": "2", "shape": "C1-P2-C3-N4 -177°; P2-C3-N4-N5 179°; C3-N4-N5-H20 -84°; C1-P2-C6-C7 -168°", "energy_above_the_lowest_kj_per_mol": 3.2}
{"conformer": "3", "shape": "C1-P2-C3-N4 170°; P2-C3-N4-N5 171°; C3-N4-N5-H20 171°; C1-P2-C6-C7 64°", "energy_above_the_lowest_kj_per_mol": 12.4}
{"conformer": "4", "shape": "C1-P2-C3-N4 -75°; P2-C3-N4-N5 -77°; C3-N4-N5-H20 82°; C1-P2-C6-C7 -62°", "energy_above_the_lowest_kj_per_mol": 14.4}
{"conformer": "5", "shape": "C1-P2-C3-N4 -77°; P2-C3-N4-N5 180°; C3-N4-N5-H20 -160°; C1-P2-C6-C7 -62°", "energy_above_the_lowest_kj_per_mol": 14.6}

**C[P@@](CNN)[C@H]1CO[C@H]2CCN[C@H]21**

{"conformer": "1", "shape": "C1-P2-C3-N4 -77°; P2-C3-N4-N5 -174°; C3-N4-N5-H20 33°; C1-P2-C6-C7 67°", "energy_above_the_lowest_kj_per_mol": 0.0}
{"conformer": "2", "shape": "C1-P2-C3-N4 52°; P2-C3-N4-N5 180°; C3-N4-N5-H20 31°; C1-P2-C6-C7 81°", "energy_above_the_lowest_kj_per_mol": 1.1}
{"conformer": "3", "shape": "C1-P2-C3-N4 -76°; P2-C3-N4-N5 -174°; C3-N4-N5-H20 30°; C1-P2-C6-C7 -26°", "energy_above_the_lowest_kj_per_mol": 1.8}
{"conformer": "4", "shape": "C1-P2-C3-N4 52°; P2-C3-N4-N5 179°; C3-N4-N5-H20 85°; C1-P2-C6-C7 79°", "energy_above_the_lowest_kj_per_mol": 2.1}
{"conformer": "5", "shape": "C1-P2-C3-N4 51°; P2-C3-N4-N5 174°; C3-N4-N5-H20 -158°; C1-P2-C6-C7 71°", "energy_above_the_lowest_kj_per_mol": 4.7}

**CC(=O)C/C=C(/c1ccc(F)cc1)C1CC1**

{"conformer": "1", "shape": "C1-C2-C4-C5 -171°; C2-C4-C5-C6 119°; C5-C6-C7-C8 35°; C5-C6-C14-C15 -133°", "energy_above_the_lowest_kj_per_mol": 0.0}
{"conformer": "2", "shape": "C1-C2-C4-C5 74°; C2-C4-C5-C6 84°; C5-C6-C7-C8 141°; C5-C6-C14-C15 145°", "energy_above_the_lowest_kj_per_mol": 1.4}
{"conformer": "3", "shape": "C1-C2-C4-C5 -67°; C2-C4-C5-C6 -85°; C5-C6-C7-C8 38°; C5-C6-C14-C15 -75°", "energy_above_the_lowest_kj_per_mol": 1.6}
{"conformer": "4", "shape": "C1-C2-C4-C5 80°; C2-C4-C5-C6 -127°; C5-C6-C7-C8 141°; C5-C6-C14-C15 74°", "energy_above_the_lowest_kj_per_mol": 2.2}
{"conformer": "5", "shape": "C1-C2-C4-C5 177°; C2-C4-C5-C6 141°; C5-C6-C7-C8 148°; C5-C6-C14-C15 130°", "energy_above_the_lowest_kj_per_mol": 3.1}

**CC(=O)C/C=C(\c1ccc(F)cc1)C1CC1**

{"conformer": "1", "shape": "C1-C2-C4-C5 -177°; C2-C4-C5-C6 104°; C5-C6-C7-C8 128°; C5-C6-C14-C15 -88°", "energy_above_the_lowest_kj_per_mol": 0.0}
{"conformer": "2", "shape": "C1-C2-C4-C5 167°; C2-C4-C5-C6 101°; C5-C6-C7-C8 118°; C5-C6-C14-C15 93°", "energy_above_the_lowest_kj_per_mol": 0.3}
{"conformer": "3", "shape": "C1-C2-C4-C5 169°; C2-C4-C5-C6 103°; C5-C6-C7-C8 -59°; C5-C6-C14-C15 27°", "energy_above_the_lowest_kj_per_mol": 0.4}
{"conformer": "4", "shape": "C1-C2-C4-C5 65°; C2-C4-C5-C6 107°; C5-C6-C7-C8 132°; C5-C6-C14-C15 105°", "energy_above_the_lowest_kj_per_mol": 2.8}
{"conformer": "5", "shape": "C1-C2-C4-C5 -168°; C2-C4-C5-C6 139°; C5-C6-C7-C8 -124°; C5-C6-C14-C15 -25°", "energy_above_the_lowest_kj_per_mol": 3.9}